**Calculated reaction enthalpies from bond strengths (isolated molecules, 298.15 K, bond dissociation enthalpies in kJ/mol, ±2 kJ/mol)**

CC(=O)CN=CC=CC=O + N -> CC(=O)CN + N=CC=CC=O; broken C-N in CC(=O)CN=CC=CC=O 297, N-H in N 449; formed C-N in CC(=O)CN 338, N-H in N=CC=CC=O 385; ΔH 746 - 723 = 23 kJ/mol